Isomers, computed (isolated molecules, 298.15 K)

**C12H15BO3 (±0.3 kcal/mol)**

isomer: ΔH relative to the lowest isomer listed (kcal/mol)
Cc1ccc([C@H]2CC[C@H](B(O)O)C2=O)cc1: 0.0
Cc1ccc([C@H]2CC[C@@H](B(O)O)C2=O)cc1: 0.1

**C11H14N2O2 (±0.7 kcal/mol)**

CC(=O)N/C(Cc1ccc(C)cc1)=N\O: 0.0
CC(=O)NC/C(Cc1ccccc1)=N/O: 5.4

**C8H14BrNO (±0.2 kcal/mol)**

CC(=O)N[C@H]1CCCC[C@H]1Br: 0.0
CC(=O)N[C@H]1CCCC[C@@H]1Br: 1.2

**C12H19NOSi (±0.2 kcal/mol)**

Cc1ccc(/C(C[Si](C)(C)C)=N/O)cc1: 0.0
Cc1ccc(/C(C[Si](C)(C)C)=N\O)cc1: 3.1